Enthalpies of isomers of C10H11NO2, computed (gas phase, 298.15 K, from a machine-learned potential, ±0.2 kcal/mol)

isomer: relative enthalpy (kcal/mol)
CC(=O)[C@@H]1O[C@@H]1c1ccc(N)cc1: 1.5
CC(=O)[C@@H]1O[C@H]1c1ccc(N)cc1: 0.0